Calculated heats of reaction (gas phase, 298.15 K, from a machine-learned potential, ±3 kJ/mol)

| reaction | heat of reaction (kJ/mol) |
| --- | --- |
| CC(=O)Nc1ccc(F)c(Br)c1 + chlorine (ClCl) ⇌ O=C(CCl)Nc1ccc(F)c(Br)c1 + hydrogen chloride (Cl) | -112.4 |
| CC(=O)Nc1ccc(F)c(Br)c1 + water (O) ⇌ acetic acid (CC(=O)O) + Nc1ccc(F)c(Br)c1 | 5.4 |
| CC(=O)Nc1ccc(F)c(Br)c1 + nitric acid (O[N+](=O)[O-]) ⇌ CC(=O)Nc1cc(Br)c(F)cc1[N+](=O)[O-] + water (O) | -120.3 |
| CC(=O)Nc1ccc(F)c(Br)c1 + methane (C) ⇌ ethane (CC) + O=CNc1ccc(F)c(Br)c1 | 36.9 |
| C=Cc1cccc(C(=O)NCNC(C)=O)c1 + hydrogen bromide (Br) ⇌ CC(=O)NCNC(=O)c1cccc(CCBr)c1 | -63.7 |
| C=Cc1cccc(C(=O)NCNC(C)=O)c1 + chlorine (ClCl) ⇌ C=Cc1cccc(C(=O)NCNC(=O)CCl)c1 + hydrogen chloride (Cl) | -109.5 |
| C=Cc1cccc(C(=O)NCNC(C)=O)c1 + water (O) ⇌ C=Cc1cccc(C(=O)NCN)c1 + acetic acid (CC(=O)O) | 27.4 |
| C=Cc1cccc(C(=O)NCNC(C)=O)c1 + methane (C) ⇌ C=Cc1cccc(C(=O)NCNC=O)c1 + ethane (CC) | 38.9 |
| Brc1ccon1 + nitric acid (O[N+](=O)[O-]) ⇌ O=[N+]([O-])c1cc(Br)no1 + water (O) | -81.6 |
| Brc1ccon1 + chlorine (ClCl) ⇌ Clc1conc1Br + hydrogen chloride (Cl) | -98.4 |
| Brc1ccon1 + chlorine (ClCl) ⇌ Clc1cc(Br)no1 + hydrogen chloride (Cl) | -107.4 |
| Brc1ccon1 + hydrogen chloride (Cl) ⇌ Clc1ccon1 + hydrogen bromide (Br) | 4.3 |
| N#Cc1ccc(CN)nn1 + chlorine (ClCl) ⇌ N#Cc1cc(Cl)c(CN)nn1 + hydrogen chloride (Cl) | -112.8 |
| N#Cc1ccc(CN)nn1 + water (O) ⇌ NCc1ccc(C(N)=O)nn1 | -108.1 |
| N#Cc1ccc(CN)nn1 + methane (C) ⇌ hydrogen cyanide (C#N) + Cc1ccc(CN)nn1 | 13.3 |
| N#Cc1ccc(CN)nn1 + chlorine (ClCl) ⇌ N#Cc1ccc(C(N)Cl)nn1 + hydrogen chloride (Cl) | -136.5 |
| CSCC(C)NC(C)=O + chlorine (ClCl) ⇌ CSCC(C)NC(=O)CCl + hydrogen chloride (Cl) | -113.6 |
| CSCC(C)NC(C)=O + hydrogen peroxide (OO) ⇌ CC(=O)NC(C)CS(C)=O + water (O) | -223.2 |
| CSCC(C)NC(C)=O + water (O) ⇌ acetic acid (CC(=O)O) + CSCC(C)N | 21.9 |
| CSCC(C)NC(C)=O + methane (C) ⇌ CC(=O)NC(C)C + dimethyl sulfide (CSC) | 17.1 |
| C=CCC=CNC(O)C=C + 1,3-butadiene (C=CC=C) ⇌ C=CC(O)NC=CCC1CC=CCC1 | -167.8 |
| C=CCC=CNC(O)C=C + 1,3-butadiene (C=CC=C) ⇌ C=CCC=CNC(O)C1CC=CCC1 | -169.5 |
| C=CCC=CNC(O)C=C + hydrogen ([H][H]) ⇌ C=CCC=CNC(O)CC | -131.3 |
| C=CCC=CNC(O)C=C + hydrogen ([H][H]) ⇌ C=CC(O)NC=CCCC | -126.6 |
| CCc1nccc(C(F)(F)F)n1 + chlorine (ClCl) ⇌ CCc1nc(Cl)cc(C(F)(F)F)n1 + hydrogen chloride (Cl) | -126.8 |
| CCc1nccc(C(F)(F)F)n1 + nitric acid (O[N+](=O)[O-]) ⇌ CCc1nc([N+](=O)[O-])cc(C(F)(F)F)n1 + water (O) | -106.2 |
| CCc1nccc(C(F)(F)F)n1 + chlorine (ClCl) ⇌ CCc1ncc(Cl)c(C(F)(F)F)n1 + hydrogen chloride (Cl) | -100.4 |
| CC(=O)OC1CCC(Cl)C1 + methane (C) ⇌ ethane (CC) + O=COC1CCC(Cl)C1 | 41.7 |
| CC(=O)OC1CCC(Cl)C1 + water (O) ⇌ acetic acid (CC(=O)O) + OC1CCC(Cl)C1 | 15.7 |
| CC(=O)OC1CCC(Cl)C1 + chlorine (ClCl) ⇌ CC(=O)OC1CCC(Cl)(Cl)C1 + hydrogen chloride (Cl) | -116.8 |
| CC(=O)OC1CCC(Cl)C1 + water (O) ⇌ CC(=O)OC1CCC(O)C1 + hydrogen chloride (Cl) | 21.6 |